Computed reaction enthalpies from bond strengths (gas phase, 298.15 K, bond dissociation enthalpies in kJ/mol, ±2 kJ/mol)

N#CNC(CN)C(=O)O + CCl (chloromethane) → CNC#N + NCC(Cl)C(=O)O
Broken: N-C in N#CNC(CN)C(=O)O 312.5, C-Cl in CCl (chloromethane) 349.7
Formed: N-C in CNC#N 319.8, C-Cl in NCC(Cl)C(=O)O 322.8
ΔH = 662.2 - 642.6 = 19.6 kJ/mol

NC(Br)C(=O)O + C (methane) → COC(=O)C(N)Br + [H][H] (hydrogen)
Broken: O-H in NC(Br)C(=O)O 469.8, C-H in C (methane) 438.0
Formed: O-C in COC(=O)C(N)Br 381.3, H-H in [H][H] (hydrogen) 435.4
ΔH = 907.8 - 816.7 = 91.1 kJ/mol

NC(C(=O)O)C(F)F + F (hydrogen fluoride) → NC(C(=O)O)C(F)(F)F + [H][H] (hydrogen)
Broken: C-H in NC(C(=O)O)C(F)F 435.7, F-H in F (hydrogen fluoride) 570.3
Formed: C-F in NC(C(=O)O)C(F)(F)F 529.5, H-H in [H][H] (hydrogen) 435.4
ΔH = 1006.0 - 964.9 = 41.1 kJ/mol

NC(C(=O)O)C1CO1 + [H][H] (hydrogen) → NCC1CO1 (aminomethyloxirane) + O=CO (formic acid)
Broken: C-C in NC(C(=O)O)C1CO1 342.0, H-H in [H][H] (hydrogen) 435.4
Formed: C-H in NCC1CO1 (aminomethyloxirane) 372.5, C-H in O=CO (formic acid) 411.6
ΔH = 777.4 - 784.1 = -6.7 kJ/mol